Calculated enthalpies of isomers (isolated molecules, 298.15 K):

C10H10F6O4 (±0.013 eV):

isomer	ΔH relative to the lowest isomer listed (eV)
O=C[C@@](OCOC(F)(F)F)(OC(F)(F)F)[C@@H]1C[C@H]2C[C@H]21	0.000
O=C[C@@](OCOC(F)(F)F)(OC(F)(F)F)[C@H]1C[C@@H]2C[C@@H]21	0.046

C6H12N2O2 (±0.009 eV):

isomer	ΔH relative to the lowest isomer listed (eV)
CO/C(CCN)=N/CC=O	0.000
CO/C(CCN)=N\CC=O	0.106

C12H14OS (±0.01 eV):

isomer	ΔH relative to the lowest isomer listed (eV)
C=CO[C@@H](/C=C\S)Cc1ccccc1	0.000
C=CO[C@@H](/C=C/S)Cc1ccccc1	0.070

C16H29NS2 (±0.04 eV):

isomer	ΔH relative to the lowest isomer listed (eV)
CS[C@H]1CC[C@@H](NC[C@@]23CCCS[C@@H]2CCC3)CC1	0.000
C=C[C@@]12SCSCC[C@H]1CCCC[C@@H]2[C@H](C)N(C)C	1.717

C8H11FO2S (±0.01 eV):

isomer	ΔH relative to the lowest isomer listed (eV)
C=C[C@@H](CC(=O)O)S/C=C\CF	0.000
C=C[C@@H](CC(=O)O)S/C=C/CF	0.014

C5H9NO6 (±0.02 eV):

isomer	ΔH relative to the lowest isomer listed (eV)
O=C(O)C[C@@H](O)[C@@H](O)C[N+](=O)[O-]	0.000
CC(=O)O[C@@H](O)[C@H](O)C[N+](=O)[O-]	0.176
CO[C@@](O)(COC(C)=O)[N+](=O)[O-]	0.580

C9H10N2S (±0.02 eV):

isomer	ΔH relative to the lowest isomer listed (eV)
CCc1nc2ccc(S)cc2[nH]1	0.000
CC(C)c1cnc2nscc2c1	0.733
CSc1cc(C#N)ccc1CN	0.901
C1Cc2nnc3c(c2C1)SCC3	1.160
CN(C)c1snc2ccccc12	1.160
C#Cc1cc(S)nc(C(C)C)n1	2.079
CN(c1sccc1C#N)C1CC1	2.201
c1cc2c(nn1)[C@@H]1CCSC[C@H]21	2.697

C7H8O3 (±0.009 eV):

isomer	ΔH relative to the lowest isomer listed (eV)
C#CC/C(O)=C/C(=O)OC	0.000
C#CC/C(O)=C\C(=O)OC	0.322